Electron affinities of radicals, computed (isolated molecules, 298.15 K, machine-learned potential, ±2 kJ/mol)

radical,anion,electron affinity (kJ/mol)
CC(CCC[NH])O[N+](=O)[O-],CC(CCC[NH-])O[N+](=O)[O-],114.4
FC1=CC=C[N]1,Fc1ccc[n-]1,215.1
[CH2]C(=O)Nc1ccc(CO)nn1,[CH2-]C(=O)Nc1ccc(CO)nn1,229.3
CC(=O)Nc1ccc(C[O])nn1,CC(=O)Nc1ccc(C[O-])nn1,235.1
[O]C(c1ccco1)C(O)COC(F)(F)F,[O-]C(c1ccco1)C(O)COC(F)(F)F,303.3
[O]C(COC(F)(F)F)C(O)c1ccco1,[O-]C(COC(F)(F)F)C(O)c1ccco1,307.7
CC(=O)[N]c1ccc(CO)nn1,CC(=O)[N-]c1ccc(CO)nn1,328.5
[C]#Cc1ccnc(C#N)c1,[C-]#Cc1ccnc(C#N)c1,391.5